## Reaction thermochemistry (computed, isolated molecules, 298.15 K, ±0.4 to 1 kcal/mol)

{"reaction": "C#CC(F)(Cl)Cl + Cl ⇌ C#CC(F)Cl + ClCl", "type": "reverse of the chlorination of a saturated carbon", "heat_of_reaction_kcal_per_mol": 24.3}
{"reaction": "C#CC(O)F + Cl ⇌ C#CC(F)Cl + O", "type": "reverse of the exchange of chlorine for hydroxyl", "heat_of_reaction_kcal_per_mol": 4.6}
{"reaction": "C=CC(F)Cl ⇌ C#CC(F)Cl + [H][H]", "type": "reverse of the hydrogenation of the C#C bond to C=C", "heat_of_reaction_kcal_per_mol": 47.0}
{"reaction": "C#CC + FCCl ⇌ C#CC(F)Cl + C", "type": "reverse of the exchange of groups with methane", "heat_of_reaction_kcal_per_mol": 1.6}
{"reaction": "CCc1onnc1Cl + Cl ⇌ CCc1cnno1 + ClCl", "type": "reverse of the chlorination of the aromatic ring", "heat_of_reaction_kcal_per_mol": 24.8}
{"reaction": "ClCCc1cnno1 + Cl ⇌ CCc1cnno1 + ClCl", "type": "reverse of the chlorination of a saturated carbon", "heat_of_reaction_kcal_per_mol": 27.2}
{"reaction": "CCc1onnc1[N+](=O)[O-] + O ⇌ CCc1cnno1 + O[N+](=O)[O-]", "type": "reverse of the nitration of the aromatic ring with nitric acid", "heat_of_reaction_kcal_per_mol": 22.7}
{"reaction": "CC(Cl)c1cnno1 + Cl ⇌ CCc1cnno1 + ClCl", "type": "reverse of the chlorination of a saturated carbon", "heat_of_reaction_kcal_per_mol": 26.5}
{"reaction": "C#N + CCC(C)(C)S ⇌ CC(C)(S)CC#N + C", "type": "reverse of the exchange of groups with methane", "heat_of_reaction_kcal_per_mol": -10.7}
{"reaction": "CC(S)(CCl)CC#N + Cl ⇌ CC(C)(S)CC#N + ClCl", "type": "reverse of the chlorination of a saturated carbon", "heat_of_reaction_kcal_per_mol": 26.7}
{"reaction": "CC(C)(S)C(Cl)C#N + Cl ⇌ CC(C)(S)CC#N + ClCl", "type": "reverse of the chlorination of a saturated carbon", "heat_of_reaction_kcal_per_mol": 24.1}
{"reaction": "CC + CC(S)CC#N ⇌ CC(C)(S)CC#N + C", "type": "reverse of the exchange of groups with methane", "heat_of_reaction_kcal_per_mol": -5.8}
{"reaction": "COC1(O)CCC(C(C)(C)C)CC1c1ccccc1 ⇌ CC(C)(C)C1CCC(=O)C(c2ccccc2)C1 + CO", "type": "reverse of the addition of methanol to the carbonyl group", "heat_of_reaction_kcal_per_mol": 12.6}
{"reaction": "CC(C)(C)C1CCC(O)(C#N)C(c2ccccc2)C1 ⇌ CC(C)(C)C1CCC(=O)C(c2ccccc2)C1 + C#N", "type": "reverse of the addition of hydrogen cyanide to the carbonyl group", "heat_of_reaction_kcal_per_mol": 15.8}
{"reaction": "CN=C1CCC(C(C)(C)C)CC1c1ccccc1 + O ⇌ CC(C)(C)C1CCC(=O)C(c2ccccc2)C1 + CN", "type": "reverse of the imine formation with methylamine", "heat_of_reaction_kcal_per_mol": 0.4}
{"reaction": "CC(C)(C)C1CCC(=NO)C(c2ccccc2)C1 + O ⇌ CC(C)(C)C1CCC(=O)C(c2ccccc2)C1 + NO", "type": "reverse of the oxime formation", "heat_of_reaction_kcal_per_mol": 10.3}
{"reaction": "CN(C)CC(Cl)C(C)(C)C + Cl ⇌ CN(C)CCC(C)(C)C + ClCl", "type": "reverse of the chlorination of a saturated carbon", "heat_of_reaction_kcal_per_mol": 29.8}
{"reaction": "CN(CCl)CCC(C)(C)C + Cl ⇌ CN(C)CCC(C)(C)C + ClCl", "type": "reverse of the chlorination of a saturated carbon", "heat_of_reaction_kcal_per_mol": 35.2}
{"reaction": "CCC(C)(C)C + CN(C)C ⇌ CN(C)CCC(C)(C)C + C", "type": "reverse of the exchange of groups with methane", "heat_of_reaction_kcal_per_mol": -3.0}
{"reaction": "CC(C)C + CCCN(C)C ⇌ CN(C)CCC(C)(C)C + C", "type": "reverse of the exchange of groups with methane", "heat_of_reaction_kcal_per_mol": -3.8}
{"reaction": "CS(=O)(=O)c1cccc(CCS)c1Cl + Cl ⇌ CS(=O)(=O)c1cccc(CCS)c1 + ClCl", "type": "reverse of the chlorination of the aromatic ring", "heat_of_reaction_kcal_per_mol": 25.6}
{"reaction": "CS(=O)(=O)c1cc(Cl)cc(CCS)c1 + Cl ⇌ CS(=O)(=O)c1cccc(CCS)c1 + ClCl", "type": "reverse of the chlorination of the aromatic ring", "heat_of_reaction_kcal_per_mol": 28.4}
{"reaction": "CS(=O)(=O)c1ccc([N+](=O)[O-])c(CCS)c1 + O ⇌ CS(=O)(=O)c1cccc(CCS)c1 + O[N+](=O)[O-]", "type": "reverse of the nitration of the aromatic ring with nitric acid", "heat_of_reaction_kcal_per_mol": 25.6}
{"reaction": "CCS + Cc1cccc(S(C)(=O)=O)c1 ⇌ CS(=O)(=O)c1cccc(CCS)c1 + C", "type": "reverse of the exchange of groups with methane", "heat_of_reaction_kcal_per_mol": -3.3}
{"reaction": "COC(C)(O)CC(C)CC=O ⇌ CC(=O)CC(C)CC=O + CO", "type": "reverse of the addition of methanol to the carbonyl group", "heat_of_reaction_kcal_per_mol": 6.8}
{"reaction": "CC(=O)CC(C)CC(O)O ⇌ CC(=O)CC(C)CC=O + O", "type": "reverse of the hydration of the carbonyl group", "heat_of_reaction_kcal_per_mol": 7.9}
{"reaction": "CC(=O)CC(C)(Cl)CC=O + Cl ⇌ CC(=O)CC(C)CC=O + ClCl", "type": "reverse of the chlorination of a saturated carbon", "heat_of_reaction_kcal_per_mol": 31.7}
{"reaction": "CC(=O)CC(C)CC(O)C#N ⇌ CC(=O)CC(C)CC=O + C#N", "type": "reverse of the addition of hydrogen cyanide to the carbonyl group", "heat_of_reaction_kcal_per_mol": 14.1}
{"reaction": "CC1CC(N)CC(Cl)C1N + Cl ⇌ CC1CC(N)CCC1N + ClCl", "type": "reverse of the chlorination of a saturated carbon", "heat_of_reaction_kcal_per_mol": 32.2}
{"reaction": "CC1C(N)CCC(N)C1Cl + Cl ⇌ CC1CC(N)CCC1N + ClCl", "type": "reverse of the chlorination of a saturated carbon", "heat_of_reaction_kcal_per_mol": 31.9}